# Calculated conformers (isolated molecules, atoms numbered as in the SMILES, hydrogens last, ±0.4 kJ/mol)

## C[C@@H](CCC(=O)c1ccccc1)[C@@]1(C)CCCC[C@@H](B(O)O)C1

conformer  shape                                                                                        energy above the lowest (kJ/mol)
1          C1-C2-C3-C4 -73°; C2-C3-C4-C5 -51°; C3-C4-C5-O6 118°; C4-C5-C7-C8 -24°; C1-C2-C13-C14 -66°   0.00
2          C1-C2-C3-C4 -57°; C2-C3-C4-C5 -172°; C3-C4-C5-O6 97°; C4-C5-C7-C8 177°; C1-C2-C13-C14 -171°  6.90
3          C1-C2-C3-C4 -56°; C2-C3-C4-C5 -69°; C3-C4-C5-O6 -9°; C4-C5-C7-C8 3°; C1-C2-C13-C14 -49°      9.38
4          C1-C2-C3-C4 -76°; C2-C3-C4-C5 180°; C3-C4-C5-O6 99°; C4-C5-C7-C8 174°; C1-C2-C13-C14 -66°    10.46
5          C1-C2-C3-C4 -77°; C2-C3-C4-C5 -75°; C3-C4-C5-O6 -10°; C4-C5-C7-C8 6°; C1-C2-C13-C14 46°      12.57

## C[C@@H](CCC(=O)c1ccccc1)[C@]1(C)CCCC[C@H](B(O)O)C1

conformer  shape                                                                                        energy above the lowest (kJ/mol)
1          C1-C2-C3-C4 -79°; C2-C3-C4-C5 -55°; C3-C4-C5-O6 119°; C4-C5-C7-C8 151°; C1-C2-C13-C14 46°    0.00
2          C1-C2-C3-C4 -62°; C2-C3-C4-C5 -172°; C3-C4-C5-O6 -3°; C4-C5-C7-C8 -177°; C1-C2-C13-C14 -54°  6.38
3          C1-C2-C3-C4 -68°; C2-C3-C4-C5 -172°; C3-C4-C5-O6 2°; C4-C5-C7-C8 -178°; C1-C2-C13-C14 165°   8.56
4          C1-C2-C3-C4 -78°; C2-C3-C4-C5 179°; C3-C4-C5-O6 -1°; C4-C5-C7-C8 2°; C1-C2-C13-C14 46°       16.84
5          C1-C2-C3-C4 -165°; C2-C3-C4-C5 53°; C3-C4-C5-O6 33°; C4-C5-C7-C8 169°; C1-C2-C13-C14 45°     23.22

## C[C@@H](CCC(=O)c1ccnnc1)n1ccc(C(=O)O)c1N(C)C

conformer  shape                                                                                           energy above the lowest (kJ/mol)
1          C1-C2-C3-C4 178°; C2-C3-C4-C5 -86°; C3-C4-C5-O6 -40°; C4-C5-C7-C8 -152°; C1-C2-N13-C14 -61°     0.00
2          C1-C2-C3-C4 172°; C2-C3-C4-C5 66°; C3-C4-C5-O6 8°; C4-C5-C7-C8 -178°; C1-C2-N13-C14 125°        11.64
3          C1-C2-C3-C4 -179°; C2-C3-C4-C5 -176°; C3-C4-C5-O6 -100°; C4-C5-C7-C8 -174°; C1-C2-N13-C14 -63°  12.13
4          C1-C2-C3-C4 -61°; C2-C3-C4-C5 -55°; C3-C4-C5-O6 105°; C4-C5-C7-C8 168°; C1-C2-N13-C14 117°      17.06
5          C1-C2-C3-C4 179°; C2-C3-C4-C5 173°; C3-C4-C5-O6 99°; C4-C5-C7-C8 176°; C1-C2-N13-C14 -62°       17.36

## C[C@@H](CC[C@@H](OC(F)(F)F)[C@@H]1CCCSC1)c1nc(Cl)n[nH]1

conformer  shape                                                                                                             energy above the lowest (kJ/mol)
1          C1-C2-C3-C4 -178°; C2-C3-C4-C5 180°; C3-C4-C5-O6 -65°; C4-C5-O6-C7 -101°; C5-O6-C7-F8 56°; C5 on C11 equatorial   0.00
2          C1-C2-C3-C4 -178°; C2-C3-C4-C5 -179°; C3-C4-C5-O6 -62°; C4-C5-O6-C7 -70°; C5-O6-C7-F8 -41°; C5 on C11 equatorial  3.27
3          C1-C2-C3-C4 -67°; C2-C3-C4-C5 175°; C3-C4-C5-O6 -64°; C4-C5-O6-C7 -100°; C5-O6-C7-F8 177°; C5 on C11 equatorial   11.10
4          C1-C2-C3-C4 175°; C2-C3-C4-C5 59°; C3-C4-C5-O6 63°; C4-C5-O6-C7 55°; C5-O6-C7-F8 159°                             25.45
5          C1-C2-C3-C4 58°; C2-C3-C4-C5 174°; C3-C4-C5-O6 67°; C4-C5-O6-C7 -120°; C5-O6-C7-F8 179°                           27.99